# Conformers, computed (isolated molecules, atoms numbered as in the SMILES, hydrogens last, ±0.1 kcal/mol)

## C1CC[C@@H]2[C@@H](C1)CC[C@H]1CCN[C@@H]12

conformer	shape	energy above the lowest (kcal/mol)
1	differs in other angles	0.00
2	differs in other angles	4.68

## CN(C)c1ncc(CN)cn1

conformer	shape	energy above the lowest (kcal/mol)
1	C1-N2-C4-N5 -14°; C6-C7-C8-N9 55°; C7-C8-N9-H21 -178°	0.00
2	C1-N2-C4-N5 167°; C6-C7-C8-N9 90°; C7-C8-N9-H21 58°	0.17